**Calculated geometry (gas phase, Å, at the energy minimum)**

CC(C)[C@H]1NCC[C@@H]2NCC[C@]21S(=O)(=O)c1nn[nH]n1, C11H20N6O2S

Rotational constants (GHz): 0.444, 0.318, 0.262

40
CC(C)[C@H]1NCC[C@@H]2NCC[C@]21S(=O)(=O)c1nn[nH]n1
H 2.4401 0.4302 2.6432
H -1.6426 0.4665 -3.3238
H 1.5618 1.9461 2.5737
N -2.1115 1.5420 -1.5736
N -0.3304 0.2629 2.0728
H 3.1784 1.8369 1.8653
H 3.5822 0.7219 -0.3407
C -1.1989 1.4333 2.1077
C -0.5437 0.1094 -0.4168
C 2.2404 1.3024 2.0210
O -2.4290 -1.3782 -1.5798
H 0.2375 -0.6230 -2.3646
O -2.0819 -1.6904 0.8542
H -1.7042 1.4344 3.0723
H -0.7129 1.9493 -3.0967
N 0.9088 -4.0078 -1.8180
C -1.1414 1.0873 -2.5867
C 1.6686 0.8761 0.6739
N 0.0846 -3.0117 -1.9988
C -0.0156 0.3028 -1.8527
C 2.7357 0.0851 -0.0846
H 0.7561 -1.0183 0.9279
N 0.1703 -3.4112 0.1974
H -2.9528 0.7102 1.0467
C -1.4166 1.3936 -0.3117
N 0.9351 -4.2152 -0.5119
C -2.2134 1.5079 0.9623
H 1.4298 1.7806 0.1069
H -0.5752 2.3315 2.0730
H -2.9004 0.9081 -1.5853
H 3.1066 -0.7217 0.5508
C -0.3541 -2.6645 -0.7657
H -0.6607 2.1912 -0.2782
H 2.3619 -0.3633 -1.0037
S -1.5582 -1.3893 -0.4443
C 0.3982 0.0100 0.8293
H 1.4887 -4.9471 -0.0969
H 0.8832 0.9122 -1.8037
H -0.8873 -0.5547 2.2780
H -2.7371 2.4645 0.9818

CC(C)C1NCCCCN1, C8H18N2

Rotational constants (GHz): 2.218, 0.921, 0.766

28
CC(C)C1NCCCCN1
C 0.4453 0.6693 1.9102
C -2.8116 -0.5450 -0.1115
H -0.3049 -2.5802 -1.3678
H 0.8598 2.4804 0.7974
H -1.6736 -0.5493 -1.9198
H -0.4062 1.2122 2.3269
H 3.2420 1.7521 0.1657
H 2.5710 0.6668 -1.8241
C -1.2234 -2.3418 -0.8342
C 2.3880 1.0807 0.2729
H -3.0705 0.5128 -0.1731
C 1.7791 0.9065 -1.1136
H 0.6228 -1.1385 0.9855
N -0.0516 -0.3874 1.0362
C -0.3727 -0.0071 -0.3273
H -2.0397 -2.9089 -1.2811
C -1.5315 -0.8499 -0.8752
H 1.9726 2.1557 2.1011
H 2.7787 0.1224 0.6247
H -0.7136 1.0396 -0.2987
C 1.4186 1.6801 1.2892
N 0.7947 -0.1661 -1.1926
H 1.3537 1.8773 -1.4133
H -3.6453 -1.1211 -0.5124
H -1.1154 -2.6711 0.1996
H -2.6841 -0.8041 0.9389
H 0.9307 0.1702 2.7496
H 0.4873 -0.2553 -2.1533

CC(C)[C@H]1NCCCS1, C7H15NS

Rotational constants (GHz): 2.279, 1.000, 0.828

24
CC(C)[C@H]1NCCCS1
H -1.1792 -2.4172 -0.8367
C 0.2234 2.5308 0.7528
H 2.2813 -0.9664 -0.9541
H -0.3859 2.3735 2.8054
H -1.8783 -1.3495 -2.0549
H -0.7173 -2.5889 -2.5352
C -0.2005 0.1428 -0.4790
H 0.3530 -0.3413 -2.4622
H -0.9142 -0.0390 2.7828
H 1.7646 -2.2822 -2.0112
C 1.4608 -1.6465 -1.1803
N -0.3215 -0.4364 0.8357
C -0.8090 0.5012 1.8421
H -1.1770 0.5631 -0.7354
C 0.1815 -0.8955 -1.5356
C -0.9691 -1.8708 -1.7549
H -1.8121 0.8123 1.5380
H 1.2987 -2.2964 -0.3191
H 1.0505 1.4334 2.4001
C 0.0650 1.7365 2.0401
H 0.5800 -0.7985 1.1240
H 0.8673 3.3967 0.8959
S 0.9856 1.5480 -0.5633
H -0.7477 2.8904 0.4052